# Bond strengths, computed (gas phase, 298.15 K, some bonds left out, ±0.4 kcal/mol)

## NC1NC(=O)NC1=O

bond  radicals formed                           bond dissociation enthalpy (kcal/mol)
C-N   [NH2] (amino radical) + O=C1[CH]NC(=O)N1  74.4
N-H   [NH]C1NC(=O)NC1=O + [H] (hydrogen atom)   101.5
C-H   N[C]1NC(=O)NC1=O + [H] (hydrogen atom)    79.6
N-H   NC1[N]C(=O)NC1=O + [H] (hydrogen atom)    109.9

## OOCC=CCS

bond  radicals formed                        bond dissociation enthalpy (kcal/mol)
O-O   [OH] (hydroxyl radical) + [O]CC=CCS    44.6
C-O   [O]O + [CH2]C=CCS                      54.7
C-C   [CH]=CCOO + [CH2]S                     95.6
C-S   [CH2]C=CCOO + [SH] (sulfanyl radical)  60.2
O-H   [O]OCC=CCS + [H] (hydrogen atom)       86.0
C-H   OO[CH]C=CCS + [H] (hydrogen atom)      83.1
C-H   OOC[C]=CCS + [H] (hydrogen atom)       108.8
C-H   OOCC=[C]CS + [H] (hydrogen atom)       108.9
C-H   OOCC=C[CH]S + [H] (hydrogen atom)      82.8
S-H   OOCC=CC[S] + [H] (hydrogen atom)       87.7